Isomers (computed, gas phase, 298.15 K):

**C15H28NPS2 (±0.04 eV)**

| isomer | enthalpy above the lowest of these (eV) |
| --- | --- |
| CP(C)[C@@H]1C[C@@H]2CC[C@@H](S[C@H]3CNCSC3)CC[C@H]21 | 0.202 |
| CP(C)[C@@H]1C[C@@H](CN[C@]2(C)CCCS2)[C@H]2CC[C@H]2S1 | 0.000 |

**C10H14N8O5S (±0.015 eV)**

| isomer | enthalpy above the lowest of these (eV) |
| --- | --- |
| COc1cnc(SC)c(O[C@@H](CN)n2nnc([C@@H](O)[N+](=O)[O-])n2)n1 | 0.004 |
| COc1cnc(SC)c(O[C@@H](CN)n2nnc([C@H](O)[N+](=O)[O-])n2)n1 | 0.000 |

**C7H13O3P (±0.009 eV)**

| isomer | enthalpy above the lowest of these (eV) |
| --- | --- |
| CC(=O)O/C=C/OCP(C)C | 0.044 |
| CC(=O)O/C=C\OCP(C)C | 0.000 |

**C10H10ClNO (±0.01 eV)**

| isomer | enthalpy above the lowest of these (eV) |
| --- | --- |
| CO/N=C\C=C/c1ccc(Cl)cc1 | 0.151 |
| CO/N=C/C=C\c1ccc(Cl)cc1 | 0.116 |
| CO/N=C\C=C\c1ccc(Cl)cc1 | 0.031 |
| CO/N=C/C=C/c1ccc(Cl)cc1 | 0.000 |

**C17H28N2O3 (±0.014 eV)**

| isomer | enthalpy above the lowest of these (eV) |
| --- | --- |
| O=C(O[C@@H]1CC[C@@H]2CCCC[C@@]23NCC[C@@H]3O1)[C@H]1CCCN1 | 0.079 |
| O=C(O[C@@H]1CC[C@H]2CCCC[C@@]23NCC[C@H]3O1)[C@@H]1CCCN1 | 0.046 |
| O=C(O[C@@H]1CC[C@@H]2CCCC[C@@]23NCC[C@@H]3O1)[C@@H]1CCCN1 | 0.006 |
| O=C(O[C@@H]1CC[C@@H]2CCCC[C@]23NCC[C@@H]3O1)[C@@H]1CCCN1 | 0.000 |

**C7H14OS (±0.008 eV)**

| isomer | enthalpy above the lowest of these (eV) |
| --- | --- |
| CS[C@@H]1CC[C@H](CO)C1 | 0.016 |
| CS[C@@H]1CC[C@@H](CO)C1 | 0.000 |